## Calculated bonds broken and formed (isolated molecules, 298.15 K, bond dissociation enthalpies in kJ/mol, machine-learned potential, ±2 kJ/mol)

CC(=O)NC1CCCC1 + ClCl -> Cl + CC(=O)NC1(Cl)CCCC1
Broken: H-C in CC(=O)NC1CCCC1 384.7, Cl-Cl in ClCl 242.0
Formed: H-Cl in Cl 431.1, C-Cl in CC(=O)NC1(Cl)CCCC1 330.5
ΔH = 626.7 - 761.6 = -134.9 kJ/mol

C#CCC(C)(C)CC + F -> C#CF + CCC(C)(C)C
Broken: C-C in C#CCC(C)(C)CC 531.3, F-H in F 570.3
Formed: C-F in C#CF 542.4, C-H in CCC(C)(C)C 428.9
ΔH = 1101.6 - 971.3 = 130.3 kJ/mol